## Calculated reaction thermochemistry (isolated molecules, 298.15 K, ±3 to 5 kJ/mol)

reaction: ΔH (kJ/mol)
CCc1cc[nH]c1NCN(C#Cc1ncccn1)c1nnn[nH]1 + nitric acid (O[N+](=O)[O-]) → CCc1c([N+](=O)[O-])c[nH]c1NCN(C#Cc1ncccn1)c1nnn[nH]1 + water (O): -135
CCc1cc[nH]c1NCN(C#Cc1ncccn1)c1nnn[nH]1 + chlorine (ClCl) → CCc1cc(Cl)[nH]c1NCN(C#Cc1ncccn1)c1nnn[nH]1 + hydrogen chloride (Cl): -116
CCc1cc[nH]c1NCN(C#Cc1ncccn1)c1nnn[nH]1 + methane (C) → C#CN(CNc1[nH]ccc1CC)c1nnn[nH]1 + Cc1ncccn1: 27
CCc1cc[nH]c1NCN(C#Cc1ncccn1)c1nnn[nH]1 + hydrogen ([H][H]) → CCc1cc[nH]c1NCN(C=Cc1ncccn1)c1nnn[nH]1: -212
CCc1cc[nH]c1NCN(C#Cc1ncccn1)c1nnn[nH]1 + chlorine (ClCl) → CCc1cc[nH]c1NC(Cl)N(C#Cc1ncccn1)c1nnn[nH]1 + hydrogen chloride (Cl): -115
CCc1cc[nH]c1NCN(C#Cc1ncccn1)c1nnn[nH]1 + nitric acid (O[N+](=O)[O-]) → CCc1cc[nH]c1NCN(C#Cc1nccc([N+](=O)[O-])n1)c1nnn[nH]1 + water (O): -104
CCc1cc[nH]c1NCN(C#Cc1ncccn1)c1nnn[nH]1 + chlorine (ClCl) → CC(Cl)c1cc[nH]c1NCN(C#Cc1ncccn1)c1nnn[nH]1 + hydrogen chloride (Cl): -132
CCc1cc[nH]c1NCN(C#Cc1ncccn1)c1nnn[nH]1 + chlorine (ClCl) → CCc1c(Cl)c[nH]c1NCN(C#Cc1ncccn1)c1nnn[nH]1 + hydrogen chloride (Cl): -121
COC(=O)C1CCCO1 + methane (C) → CC1CCCO1 + methyl formate (COC=O): 25
COC(=O)C1CCCO1 + chlorine (ClCl) → O=C(OCCl)C1CCCO1 + hydrogen chloride (Cl): -118
COC(=O)C1CCCO1 + water (O) → methanol (CO) + O=C(O)C1CCCO1: 15
COC(=O)C1CCCO1 + chlorine (ClCl) → COC(=O)C1CCC(Cl)O1 + hydrogen chloride (Cl): -145
CN=Cc1ccc(OC)cc1 + chlorine (ClCl) → CN=Cc1ccc(OC)cc1Cl + hydrogen chloride (Cl): -119
CN=Cc1ccc(OC)cc1 + hydrogen ([H][H]) → CNCc1ccc(OC)cc1: -67
CN=Cc1ccc(OC)cc1 + methane (C) → C=NC + COc1ccc(C)cc1: 48
CN=Cc1ccc(OC)cc1 + chlorine (ClCl) → CN=Cc1ccc(OC)c(Cl)c1 + hydrogen chloride (Cl): -115
CN=Cc1ccc(OC)cc1 + nitric acid (O[N+](=O)[O-]) → CN=Cc1ccc(OC)cc1[N+](=O)[O-] + water (O): -111
CN=Cc1ccc(OC)cc1 + chlorine (ClCl) → CN=Cc1ccc(OCCl)cc1 + hydrogen chloride (Cl): -125
CN=Cc1ccc(OC)cc1 + nitric acid (O[N+](=O)[O-]) → CN=Cc1ccc(OC)c([N+](=O)[O-])c1 + water (O): -103
CN=Cc1ccc(OC)cc1 + chlorine (ClCl) → COc1ccc(C=NCCl)cc1 + hydrogen chloride (Cl): -118
N#CC=COc1ccccc1 + methane (C) → hydrogen cyanide (C#N) + CC=COc1ccccc1: 40
N#CC=COc1ccccc1 + nitric acid (O[N+](=O)[O-]) → N#CC=COc1ccccc1[N+](=O)[O-] + water (O): -96
N#CC=COc1ccccc1 + water (O) → N#CC(O)COc1ccccc1: -15
N#CC=COc1ccccc1 + bromine (BrBr) → N#CC(Br)C(Br)Oc1ccccc1: -75
N#CC=COc1ccccc1 + chlorine (ClCl) → N#CC=COc1cccc(Cl)c1 + hydrogen chloride (Cl): -119
N#CC=COc1ccccc1 + 1,3-butadiene (C=CC=C) → N#CC1CC=CCC1Oc1ccccc1: -160
N#CC=COc1ccccc1 + methane (C) → C=COc1ccccc1 + acetonitrile (CC#N): 16
N#CC=COc1ccccc1 + hydrogen ([H][H]) → N#CCCOc1ccccc1: -110
COc1ccc(C2C(=O)NC2C(=O)O)cc1 + chlorine (ClCl) → COc1ccc(C2C(=O)NC2(Cl)C(=O)O)cc1 + hydrogen chloride (Cl): -118
COc1ccc(C2C(=O)NC2C(=O)O)cc1 + nitric acid (O[N+](=O)[O-]) → COc1ccc(C2C(=O)NC2C(=O)O)cc1[N+](=O)[O-] + water (O): -103
COc1ccc(C2C(=O)NC2C(=O)O)cc1 + chlorine (ClCl) → COc1ccc(C2C(=O)NC2C(=O)O)c(Cl)c1 + hydrogen chloride (Cl): -124
COc1ccc(C2C(=O)NC2C(=O)O)cc1 + methane (C) → COc1ccc(C2C(=O)NC2C)cc1 + formic acid (O=CO): 27
COc1ccc(C2C(=O)NC2C(=O)O)cc1 + nitric acid (O[N+](=O)[O-]) → COc1ccc(C2C(=O)NC2C(=O)O)c([N+](=O)[O-])c1 + water (O): -121
COc1ccc(C2C(=O)NC2C(=O)O)cc1 + chlorine (ClCl) → COc1ccc(C2(Cl)C(=O)NC2C(=O)O)cc1 + hydrogen chloride (Cl): -113
COc1ccc(C2C(=O)NC2C(=O)O)cc1 + methylamine (CN) → CNC(=O)C1NC(=O)C1c1ccc(OC)cc1 + water (O): -38
COc1ccc(C2C(=O)NC2C(=O)O)cc1 + chlorine (ClCl) → COc1ccc(C2C(=O)NC2C(=O)O)cc1Cl + hydrogen chloride (Cl): -114
CC(=O)Nc1cccc(C(=O)NCN)c1 + water (O) → CC(=O)Nc1cccc(C(=O)O)c1 + NCN: 27
CC(=O)Nc1cccc(C(=O)NCN)c1 + chlorine (ClCl) → CC(=O)Nc1cc(C(=O)NCN)ccc1Cl + hydrogen chloride (Cl): -126
CC(=O)Nc1cccc(C(=O)NCN)c1 + chlorine (ClCl) → NCNC(=O)c1cccc(NC(=O)CCl)c1 + hydrogen chloride (Cl): -106
CC(=O)Nc1cccc(C(=O)NCN)c1 + chlorine (ClCl) → CC(=O)Nc1cccc(C(=O)NC(N)Cl)c1 + hydrogen chloride (Cl): -130
CC(=O)Nc1cccc(C(=O)NCN)c1 + nitric acid (O[N+](=O)[O-]) → CC(=O)Nc1cccc(C(=O)NCN)c1[N+](=O)[O-] + water (O): -105
CC(=O)Nc1cccc(C(=O)NCN)c1 + chlorine (ClCl) → CC(=O)Nc1cccc(C(=O)NCN)c1Cl + hydrogen chloride (Cl): -108
CC(=O)Nc1cccc(C(=O)NCN)c1 + nitric acid (O[N+](=O)[O-]) → CC(=O)Nc1cc(C(=O)NCN)cc([N+](=O)[O-])c1 + water (O): -122
CC(=O)Nc1cccc(C(=O)NCN)c1 + water (O) → acetic acid (CC(=O)O) + NCNC(=O)c1cccc(N)c1: 7